Calculated conformers (gas phase, atoms numbered as in the SMILES, hydrogens last, from a machine-learned potential, ±0.004 eV)

O=C(OCCl)c1cscn1:

{"conformer": "1", "shape": "O1-C2-O3-C4 2°; C2-O3-C4-Cl5 84°; O1-C2-C6-C7 -1°", "energy_above_the_lowest_ev": 0.000}
{"conformer": "2", "shape": "O1-C2-O3-C4 0°; C2-O3-C4-Cl5 -179°; O1-C2-C6-C7 0°", "energy_above_the_lowest_ev": 0.077}

O=C(OCF)[C@@]12CCC[C@@H]([C@@H](O)N3CCCC3)[C@H]1NCSC2:

{"conformer": "1", "shape": "O1-C2-O3-C4 -3°; C2-O3-C4-F5 -81°; O1-C2-C6-C7 40°; C9-C10-C11-O12 -176°; C10-C11-O12-H33 -56°; C2 on C6 axial; C22 on C6 equatorial; C11 on C10 axial; N19 on C18 equatorial; C2 on C6 axial; C7 on C6 equatorial; C10 on C18 equatorial; hydrogen bond O12-H···N19 2.04 Å", "energy_above_the_lowest_ev": 0.000}
{"conformer": "2", "shape": "O1-C2-O3-C4 -2°; C2-O3-C4-F5 82°; O1-C2-C6-C7 21°; C9-C10-C11-O12 -177°; C10-C11-O12-H33 -49°; C2 on C6 axial; C22 on C6 equatorial; C11 on C10 axial; N19 on C18 equatorial; C2 on C6 axial; C7 on C6 equatorial; C10 on C18 equatorial; hydrogen bond O12-H···N19 1.99 Å", "energy_above_the_lowest_ev": 0.038}
{"conformer": "3", "shape": "O1-C2-O3-C4 -4°; C2-O3-C4-F5 87°; O1-C2-C6-C7 13°; C9-C10-C11-O12 -177°; C10-C11-O12-H33 -33°; hydrogen bond O12-H···N19 1.88 Å", "energy_above_the_lowest_ev": 0.063}
{"conformer": "4", "shape": "O1-C2-O3-C4 -3°; C2-O3-C4-F5 179°; O1-C2-C6-C7 -114°; C9-C10-C11-O12 66°; C10-C11-O12-H33 62°; hydrogen bond O12-H···N19 1.95 Å; hydrogen bond N19-H···O1 2.02 Å", "energy_above_the_lowest_ev": 0.157}
{"conformer": "5", "shape": "O1-C2-O3-C4 -3°; C2-O3-C4-F5 -83°; O1-C2-C6-C7 -162°; C9-C10-C11-O12 -169°; C10-C11-O12-H33 -47°; hydrogen bond O12-H···N19 1.93 Å; hydrogen bond N19-H···O1 2.24 Å", "energy_above_the_lowest_ev": 0.188}

O=C(OCF)[C@@]12CCC[C@H]([C@@H](O)N3CCCC3)[C@H]1NCSC2:

{"conformer": "1", "shape": "O1-C2-O3-C4 3°; C2-O3-C4-F5 85°; O1-C2-C6-C7 23°; C9-C10-C11-O12 176°; C10-C11-O12-H33 48°; hydrogen bond O12-H···N19 1.93 Å", "energy_above_the_lowest_ev": 0.000}
{"conformer": "2", "shape": "O1-C2-O3-C4 -4°; C2-O3-C4-F5 -82°; O1-C2-C6-C7 -140°; C9-C10-C11-O12 -64°; C10-C11-O12-H33 79°; hydrogen bond N19-H···O1 2.28 Å", "energy_above_the_lowest_ev": 0.048}
{"conformer": "3", "shape": "O1-C2-O3-C4 4°; C2-O3-C4-F5 177°; O1-C2-C6-C7 48°; C9-C10-C11-O12 166°; C10-C11-O12-H33 37°; hydrogen bond O12-H···N19 1.99 Å", "energy_above_the_lowest_ev": 0.074}
{"conformer": "4", "shape": "O1-C2-O3-C4 0°; C2-O3-C4-F5 -178°; O1-C2-C6-C7 -142°; C9-C10-C11-O12 156°; C10-C11-O12-H33 58°; hydrogen bond O12-H···N19 2.03 Å; hydrogen bond N19-H···O1 2.18 Å", "energy_above_the_lowest_ev": 0.125}

O=C(OCN1CCCCC1)[C@@H]1CCC[C@H]2CNC[C@H]21:

{"conformer": "1", "shape": "O1-C2-O3-C4 3°; C2-O3-C4-N5 173°; O3-C4-N5-C6 -65°; O1-C2-C11-C12 28°", "energy_above_the_lowest_ev": 0.000}
{"conformer": "2", "shape": "O1-C2-O3-C4 2°; C2-O3-C4-N5 96°; O3-C4-N5-C6 -72°; O1-C2-C11-C12 4°", "energy_above_the_lowest_ev": 0.001}
{"conformer": "3", "shape": "O1-C2-O3-C4 -3°; C2-O3-C4-N5 -175°; O3-C4-N5-C6 -66°; O1-C2-C11-C12 107°", "energy_above_the_lowest_ev": 0.010}
{"conformer": "4", "shape": "O1-C2-O3-C4 -2°; C2-O3-C4-N5 176°; O3-C4-N5-C6 68°; O1-C2-C11-C12 111°; C4 on N5 axial; C2 on C11 axial; C16 on C15 equatorial; C18 on C19 axial", "energy_above_the_lowest_ev": 0.015}
{"conformer": "5", "shape": "O1-C2-O3-C4 1°; C2-O3-C4-N5 -173°; O3-C4-N5-C6 70°; O1-C2-C11-C12 9°; C4 on N5 axial; C2 on C11 axial; C16 on C15 equatorial; C18 on C19 axial", "energy_above_the_lowest_ev": 0.041}

O=C(OCNO)c1cccc(CC(=O)c2ncn[nH]2)c1:

{"conformer": "1", "shape": "O1-C2-O3-C4 0°; C2-O3-C4-N5 71°; O3-C4-N5-O6 57°; C4-N5-O6-H24 125°; O1-C2-C7-C8 5°", "energy_above_the_lowest_ev": 0.000}
{"conformer": "2", "shape": "O1-C2-O3-C4 0°; C2-O3-C4-N5 70°; O3-C4-N5-O6 57°; C4-N5-O6-H24 125°; O1-C2-C7-C8 -178°", "energy_above_the_lowest_ev": 0.002}
{"conformer": "3", "shape": "O1-C2-O3-C4 0°; C2-O3-C4-N5 72°; O3-C4-N5-O6 57°; C4-N5-O6-H24 125°; O1-C2-C7-C8 -174°", "energy_above_the_lowest_ev": 0.002}
{"conformer": "4", "shape": "O1-C2-O3-C4 -1°; C2-O3-C4-N5 76°; O3-C4-N5-O6 58°; C4-N5-O6-H24 -54°; O1-C2-C7-C8 179°", "energy_above_the_lowest_ev": 0.116}
{"conformer": "5", "shape": "O1-C2-O3-C4 2°; C2-O3-C4-N5 -179°; O3-C4-N5-O6 -82°; C4-N5-O6-H24 115°; O1-C2-C7-C8 -1°", "energy_above_the_lowest_ev": 0.116}

O=C(OCNS(=O)(=O)C1CC1)c1ncnn1C(=O)Oc1cc[nH]n1:

{"conformer": "1", "shape": "O1-C2-O3-C4 17°; C2-O3-C4-N5 107°; O3-C4-N5-S6 80°; C4-N5-S6-O7 173°; N5-S6-C9-C10 -83°", "energy_above_the_lowest_ev": 0.000}
{"conformer": "2", "shape": "O1-C2-O3-C4 -13°; C2-O3-C4-N5 -177°; O3-C4-N5-S6 71°; C4-N5-S6-O7 -39°; N5-S6-C9-C10 -89°", "energy_above_the_lowest_ev": 0.096}
{"conformer": "3", "shape": "O1-C2-O3-C4 9°; C2-O3-C4-N5 -166°; O3-C4-N5-S6 -80°; C4-N5-S6-O7 -37°; N5-S6-C9-C10 -156°", "energy_above_the_lowest_ev": 0.110}
{"conformer": "4", "shape": "O1-C2-O3-C4 -6°; C2-O3-C4-N5 174°; O3-C4-N5-S6 -98°; C4-N5-S6-O7 171°; N5-S6-C9-C10 -92°", "energy_above_the_lowest_ev": 0.144}